Computed geometry (isolated molecules, Å, at the energy minimum)

CP(C)/C=N/OC(=O)CCO, C6H12NO3P

23
CP(C)/C=N/OC(=O)CCO C6H12NO3P
C -0.52 0.70 -2.98
C -0.95 -0.80 1.28
O -0.68 -0.09 -0.78
H 1.96 1.42 -3.25
C 0.21 0.19 -1.77
H -1.36 0.03 -3.19
C 1.28 -1.06 2.94
O 1.43 1.76 -3.97
H 1.44 -0.00 2.74
O 1.40 0.07 -1.68
H -0.16 1.14 -5.05
P -0.49 -1.50 2.89
C -1.21 -0.19 3.96
H -0.83 0.80 3.71
H -0.95 -0.41 5.00
H -2.01 -0.67 1.04
H 0.83 -0.18 -4.41
H 1.82 -1.64 2.20
H 1.67 -1.31 3.93
C 0.41 0.81 -4.18
H -2.29 -0.20 3.88
H -0.94 1.67 -2.74
N -0.05 -0.53 0.42

Rotational constants (GHz): 2.950, 0.318, 0.302

CP(C)/C=N\OC(=O)CCO, C6H12NO3P

23
CP(C)/C=N\OC(=O)CCO C6H12NO3P
H -0.29 1.68 4.24
H -1.78 1.79 -0.20
C -0.64 2.25 3.39
H -0.57 -3.05 -3.03
O -0.37 -0.30 -0.29
C 0.39 0.39 1.66
H -1.48 2.86 3.72
C 1.25 -2.48 -2.87
C -0.14 -1.03 -1.41
H -0.57 2.89 0.50
H 1.19 0.44 2.40
C 1.18 -1.75 -1.54
H -2.27 3.00 1.01
H 2.22 -2.97 -2.95
H 0.16 2.91 3.05
H 1.17 -1.77 -3.70
O 0.28 -3.50 -2.99
C -1.47 2.32 0.70
H 1.99 -1.03 -1.44
H 1.28 -2.45 -0.71
N 0.73 -0.27 0.62
P -1.23 1.12 2.07
O -1.02 -1.06 -2.23

Rotational constants (GHz): 2.867, 0.372, 0.348

CC(=O)NCC(=O)OCCCO, C7H13NO4

25
CC(=O)NCC(=O)OCCCO C7H13NO4
C -0.24 1.15 1.33
H -0.73 -5.38 -2.01
H 0.02 5.53 1.34
C 0.19 -3.66 -1.91
H -1.17 1.19 1.89
C -0.40 0.21 0.17
C 0.38 -2.60 -0.86
C 0.36 3.47 1.70
H 1.03 -1.81 -1.25
H -1.45 -1.53 -1.30
O -0.22 0.52 -0.99
H 1.17 -4.06 -2.21
H 0.83 4.72 -0.02
C 0.76 4.78 1.06
H -1.60 -2.74 -0.01
H 0.51 0.74 2.02
O 0.23 3.34 2.90
H -0.28 -3.23 -2.80
N 0.15 2.44 0.84
O -0.77 -1.00 0.58
C -0.95 -1.99 -0.45
H 0.86 -3.03 0.02
H 0.25 2.54 -0.15
H 1.71 5.08 1.48
O -0.62 -4.69 -1.36

Rotational constants (GHz): 3.583, 0.279, 0.268

CC(=O)CCNC(=O)COC(C)=O, C8H13NO4

26
CC(=O)CCNC(=O)COC(C)=O C8H13NO4
H 1.84 1.13 1.99
H 2.47 -1.68 -2.04
O 0.72 -2.05 -1.10
H 0.15 2.89 1.37
O -0.99 -0.64 -1.45
C -2.27 1.41 0.98
O 2.13 1.15 -1.79
H 0.03 2.19 -0.24
H 2.37 2.05 0.58
C 1.62 1.35 0.95
H -1.00 -3.64 -0.28
C 1.54 -1.15 -1.87
C 0.23 1.95 0.81
H -1.20 -2.34 0.91
C -0.57 -1.66 -0.97
H -2.42 2.48 1.10
H -2.44 1.16 -0.07
C 1.82 0.16 -1.15
O -0.59 -0.01 1.89
C -1.35 -2.62 -0.13
H -2.96 0.85 1.60
H -2.40 -2.53 -0.37
H 1.32 -0.69 0.61
C -0.85 1.02 1.30
H 1.06 -0.91 -2.81
N 1.74 0.12 0.20

Rotational constants (GHz): 0.919, 0.806, 0.533

C=C/C=C(/Cc1ccccc1)C(=O)S, C12H12OS

26
C=C/C=C(/Cc1ccccc1)C(=O)S C12H12OS
C 0.00 -2.91 3.49
H -1.57 0.87 1.06
H -0.24 -2.15 4.22
H 0.34 -3.87 3.86
C 2.03 2.12 -0.77
H -0.81 -2.50 -2.89
C -0.44 -1.87 -0.73
H 2.35 3.64 -2.25
C -0.58 -1.39 1.69
C -0.63 2.17 -1.57
H -1.66 2.18 -1.89
H 3.06 2.09 -0.45
O 0.32 -2.80 -0.70
C 0.30 3.02 -2.17
H -0.02 3.68 -2.96
C 1.63 2.99 -1.77
C -1.26 0.41 0.12
H 0.14 -3.43 1.46
H -0.84 -0.67 2.47
C -0.75 -0.97 0.42
C 1.10 1.28 -0.16
C -0.12 -2.67 2.18
C -0.24 1.30 -0.56
H 1.42 0.59 0.61
H -2.16 0.36 -0.50
S -1.34 -1.47 -2.23

Rotational constants (GHz): 0.922, 0.395, 0.322

CNS(=O)(=O)CS, C2H7NO2S2

14
CNS(=O)(=O)CS C2H7NO2S2
C 1.44 0.18 -0.43
O 0.68 -1.31 1.52
N -1.12 0.07 0.54
H -1.28 -0.90 -1.35
S 1.12 1.70 -1.34
O 0.65 1.17 1.83
H -2.71 -0.95 -0.31
H 1.22 -0.65 -1.10
C -1.63 -0.99 -0.32
H 1.42 2.52 -0.32
S 0.43 0.01 1.03
H -1.31 -1.95 0.08
H 2.47 0.11 -0.10
H -1.38 1.01 0.28

Rotational constants (GHz): 2.573, 1.499, 1.218